Calculated forces (kcal/mol/Å, ±0.2) and positions (Å), a distorted molecule. Atoms in the order of the SMILES, hydrogens last

CC[C@@H]1CSCS1

Energy above the relaxed shape: 41.3 kcal/mol

Forces:
C1 2.4 3.2 3.6
C2 22.9 15.1 -14.5
C3 52.4 34.8 3.0
C4 -118.5 -117.5 -103.4
S5 23.6 -14.5 26.2
C6 1.9 0.7 2.4
S7 -4.7 -0.2 0.9
H8 1.0 0.9 -1.0
H9 -0.4 0.0 -0.1
H10 0.3 -0.3 -0.1
H11 0.2 -0.5 -1.2
H12 0.0 -0.3 -0.4
H13 -7.9 -3.3 7.0
H14 45.0 38.5 45.8
H15 -18.0 43.8 31.6
H16 0.6 -0.3 -0.9
H17 -0.8 -0.1 1.3

Positions:
C1 1.227 1.790 -0.653
C2 0.194 1.090 0.214
C3 -0.597 0.022 -0.532
C4 -1.504 -0.434 0.491
S5 -0.999 -1.759 1.492
C6 0.525 -2.117 0.562
S7 0.417 -1.381 -1.079
H8 1.767 2.542 -0.081
H9 0.753 2.289 -1.499
H10 1.949 1.076 -1.045
H11 -0.520 1.822 0.602
H12 0.672 0.636 1.085
H13 -1.019 0.445 -1.448
H14 -2.423 -1.114 -0.340
H15 -2.242 0.172 0.874
H16 1.378 -1.727 1.111
H17 0.633 -3.191 0.436